Isomers, computed (isolated molecules, 298.15 K, ±0.01 eV)

**C7H15N3O**

isomer: enthalpy above the lowest of these (eV)
CC(=O)NCN(C)/C=C/CN: 0.000
CC(=O)NCN(C)/C=C\CN: 0.212

**C6H9NO2**

O=C(O)[C@@H]1N[C@H]1C1CC1: 0.000
O=C(O)[C@@H]1N[C@@H]1C1CC1: 0.050

**C11H12O3**

O=C(O)C[C@@H]1O[C@H]1Cc1ccccc1: 0.000
O=C(O)C[C@@H]1O[C@@H]1Cc1ccccc1: 0.070

**C11H20O2**

CC(=O)O[C@H]1CC[C@H](C(C)C)CC1: 0.000
CC(=O)O[C@H]1CC[C@@H](C(C)C)CC1: 0.015